Tautomeric equilibria (computed, gas phase, 298.15 K, machine-learned potential, ±0.4 kcal/mol)

| tautomer A | tautomer B | ΔH (A to B) (kcal/mol) | ΔG (A to B) (kcal/mol) | B at equilibrium (%) |
| --- | --- | --- | --- | --- |
| NCOC(O)=NCBr | NCOC(=O)NCBr | -18.2 | -18.7 | >99 |
| CSCC(C)=C(N)O | CSCC(C)C(N)=O | -20.6 | -20.6 | >99 |
| CSCC(C)C(=N)O | CSCC(C)C(N)=O | -12.2 | -12.7 | >99 |